Geometry and vibrations (calculated, gas phase, Å, at the energy minimum):

N#C[C@@H]1CC[C@H](C=O)[C@@H](C2CC2)C1, C11H15NO

Harmonic vibrations (cm^-1): 55, 66, 74, 95, 142, 170, 186, 255, 290, 306, 324, 357, 412, 431, 461, 490, 564, 589, 680, 776, 813, 817, 836, 863, 898, 924, 936, 954, 978, 1004, 1012, 1051, 1056, 1082, 1085, 1106, 1138, 1140, 1157, 1169, 1200, 1202, 1227, 1234, 1237, 1278, 1304, 1322, 1335, 1362, 1373, 1384, 1384, 1405, 1418, 1437, 1474, 1486, 1496, 1502, 1519, 1781, 2287, 2899, 2997, 3027, 3036, 3044, 3047, 3071, 3089, 3094, 3101, 3141, 3144, 3148, 3229, 3242
Zero-point energy: 151.1 kcal/mol
Entropy at 298.15 K (vibrations below 60 cm^-1 counted as 60): 463.7 J/(mol K)
Rotational constants (GHz): 1.028, 0.655, 0.487

28
N#C[C@@H]1CC[C@H](C=O)[C@@H](C2CC2)C1
H 2.523 2.518 1.357
H 3.058 0.185 -0.619
H -2.308 -1.805 0.751
H 1.313 -1.870 -0.229
C -2.131 -1.459 -0.270
C -0.956 0.627 0.538
C -0.964 2.127 0.410
C -0.790 -2.044 -0.729
H -0.708 2.507 -0.599
C 0.394 0.053 0.085
H -0.811 -3.130 -0.630
O -1.257 2.892 1.295
H 0.570 0.369 -0.952
C 1.525 0.576 0.930
C -0.567 -1.747 -2.150
C 2.208 1.862 0.560
H 1.418 0.388 1.992
H 0.213 -1.810 1.143
H -2.940 -1.840 -0.892
C 0.357 -1.473 0.113
H -1.116 0.389 1.594
H -3.058 0.454 0.073
H -2.006 0.404 -1.334
C -2.110 0.063 -0.299
N -0.390 -1.474 -3.260
H 3.733 0.321 1.067
H 1.877 2.365 -0.337
C 2.925 0.551 0.390

N#C[C@@H]1CC[C@H](C=O)[C@H](C2CC2)C1, C11H15NO

Harmonic vibrations (cm^-1): 66, 68, 75, 102, 140, 178, 184, 237, 278, 294, 337, 382, 394, 430, 468, 521, 557, 586, 721, 762, 790, 810, 841, 852, 909, 934, 936, 952, 958, 999, 1004, 1040, 1052, 1077, 1082, 1110, 1122, 1144, 1155, 1159, 1200, 1206, 1229, 1235, 1273, 1282, 1312, 1322, 1327, 1347, 1378, 1380, 1390, 1411, 1427, 1440, 1474, 1485, 1493, 1509, 1518, 1771, 2289, 2940, 2994, 3007, 3025, 3035, 3036, 3063, 3091, 3101, 3115, 3140, 3145, 3154, 3228, 3241
Zero-point energy: 151.1 kcal/mol
Entropy at 298.15 K (vibrations below 60 cm^-1 counted as 60): 463.0 J/(mol K)
Rotational constants (GHz): 1.046, 0.594, 0.443

28
N#C[C@@H]1CC[C@H](C=O)[C@H](C2CC2)C1
C -0.333 -1.790 -1.299
H 0.673 -2.238 -1.382
C -0.364 -0.282 -1.232
C -1.586 0.604 1.308
H 3.825 0.234 0.960
C 1.913 -0.250 -0.071
C -2.214 0.381 2.612
H -2.591 -1.034 0.344
H 0.543 1.348 -0.212
C -0.180 -0.002 1.275
H 2.539 1.075 -1.732
H 2.035 -1.294 0.189
H -2.389 -0.191 -1.956
H -3.436 0.500 0.200
C 0.494 0.261 -0.070
H -1.499 1.687 1.177
H 2.731 1.663 0.691
C 2.896 0.307 -1.061
H 0.430 0.414 2.077
H 3.635 -0.356 -1.482
C 3.010 0.662 0.398
H 0.121 0.044 -2.160
H -0.254 -1.079 1.451
O -1.311 -2.498 -1.296
H -1.749 1.342 -1.376
C -1.786 0.268 -1.174
C -2.451 0.034 0.179
N -2.704 0.190 3.642

C#Cc1cc[nH]c1CSc1cc(OCC)c2c(c1)SCC2, C17H17NOS2

Harmonic vibrations (cm^-1): 18, 22, 40, 58, 63, 94, 114, 118, 138, 141, 154, 171, 197, 212, 252, 262, 302, 307, 317, 337, 345, 376, 420, 462, 506, 511, 528, 562, 569, 580, 585, 616, 633, 635, 656, 665, 693, 714, 723, 737, 752, 756, 826, 834, 859, 862, 871, 885, 887, 891, 919, 992, 996, 1010, 1059, 1088, 1098, 1122, 1146, 1149, 1157, 1184, 1189, 1189, 1202, 1238, 1253, 1274, 1293, 1302, 1308, 1316, 1330, 1353, 1404, 1425, 1429, 1435, 1469, 1477, 1492, 1493, 1494, 1499, 1510, 1518, 1532, 1609, 1612, 1621, 2167, 3022, 3026, 3052, 3060, 3067, 3069, 3105, 3123, 3133, 3138, 3138, 3198, 3228, 3256, 3276, 3463, 3647
Zero-point energy: 188.1 kcal/mol
Entropy at 298.15 K (vibrations below 60 cm^-1 counted as 60): 616.5 J/(mol K)
Rotational constants (GHz): 0.382, 0.207, 0.164

38
C#Cc1cc[nH]c1CSc1cc(OCC)c2c(c1)SCC2
H 0.401 0.595 -1.634
C -1.540 -2.402 -1.035
H 4.318 -1.533 -0.652
C 1.054 1.139 1.658
H 1.775 1.621 4.894
C -1.527 -1.981 0.269
C 3.373 -1.992 -0.935
C -0.854 2.453 0.913
O 2.182 -0.317 0.228
H -2.161 -0.159 1.131
C -2.166 -1.374 -1.803
N -2.133 -0.754 0.322
C -0.695 1.908 -0.359
H 3.502 -2.494 -1.892
H 3.109 -2.736 -0.185
H -1.154 -2.455 1.159
S -0.003 2.578 3.587
C 2.289 -0.950 -1.046
H -2.755 -1.312 -5.443
H -3.677 1.317 -0.323
H -1.643 3.165 1.109
C -2.588 -1.333 -4.395
H 2.388 2.726 3.648
C 1.679 1.926 3.855
C -2.394 -1.359 -3.203
H 2.537 -0.202 -1.803
C 1.859 0.770 2.870
H -3.782 0.922 -2.046
C -3.114 0.969 -1.188
C 0.037 2.056 1.907
H 1.471 -0.159 3.297
H -1.169 -3.339 -1.410
C 1.198 0.603 0.379
H 2.909 0.609 2.633
C -2.517 -0.360 -0.928
H 1.329 -1.403 -1.305
S -1.874 2.255 -1.634
C 0.332 1.004 -0.639

CC(=O)N[C@@]1(/N=C/COc2ccccc2N)CC[C@H]1S(N)(=O)=O, C14H20N4O4S

Harmonic vibrations (cm^-1): 2, 21, 35, 56, 64, 73, 91, 108, 115, 117, 137, 180, 184, 196, 237, 239, 248, 275, 290, 306, 318, 326, 340, 352, 369, 434, 452, 467, 484, 494, 501, 520, 556, 560, 566, 581, 601, 616, 651, 678, 709, 724, 745, 751, 770, 780, 792, 818, 853, 867, 884, 900, 919, 929, 935, 937, 976, 980, 993, 1010, 1031, 1053, 1062, 1071, 1086, 1090, 1104, 1116, 1134, 1168, 1169, 1175, 1183, 1191, 1240, 1242, 1256, 1267, 1283, 1291, 1305, 1311, 1325, 1327, 1366, 1374, 1402, 1403, 1408, 1480, 1486, 1494, 1495, 1500, 1504, 1547, 1561, 1604, 1632, 1647, 1663, 1730, 1742, 3032, 3057, 3075, 3079, 3092, 3093, 3097, 3139, 3154, 3154, 3165, 3174, 3191, 3203, 3213, 3461, 3539, 3543, 3573, 3643
Zero-point energy: 217.7 kcal/mol
Entropy at 298.15 K (vibrations below 60 cm^-1 counted as 60): 653.8 J/(mol K)
Rotational constants (GHz): 0.313, 0.225, 0.189

43
CC(=O)N[C@@]1(/N=C/COc2ccccc2N)CC[C@H]1S(N)(=O)=O
O -0.341 -4.309 0.213
H 0.617 -2.439 -1.495
S -0.018 -2.999 0.668
O -1.494 1.514 -2.222
C -3.355 0.596 0.749
C -2.826 0.570 -0.537
H -4.036 -0.190 1.052
O 2.606 1.591 0.419
C -1.562 2.570 -0.026
N 0.456 0.058 -1.087
C 1.433 -0.772 -0.423
C 2.242 1.140 2.742
C 2.581 -2.596 -0.551
C 2.812 -1.143 -1.039
H -4.050 -0.807 -1.376
C -2.091 2.578 1.263
H 3.282 1.064 3.051
C 0.847 1.005 -1.826
H -1.221 -1.169 1.005
C -1.928 1.575 -0.918
C -0.163 1.903 -2.480
O 0.561 -2.793 1.967
N -3.093 -0.492 -1.417
H 0.028 2.937 -2.180
H -0.859 3.336 -0.320
C -2.993 1.596 1.647
H 1.899 1.238 -2.003
H -1.799 3.354 1.955
H 1.919 2.166 2.901
H -1.822 -2.041 -0.278
H 2.781 -1.084 -2.126
H 3.670 -0.598 -0.658
C 1.077 -2.271 -0.521
N 1.562 -0.343 0.951
H 1.270 -0.975 1.683
N -1.368 -2.099 0.630
H -3.411 1.597 2.644
H -2.825 -0.270 -2.364
H 2.968 -2.751 0.453
H -0.046 1.859 -3.563
H 2.889 -3.410 -1.199
H 1.640 0.467 3.348
C 2.158 0.836 1.268

C/C(F)=C\CF, C4H6F2

Harmonic vibrations (cm^-1): 60, 142, 184, 288, 409, 464, 484, 548, 813, 880, 990, 1027, 1034, 1068, 1158, 1223, 1283, 1350, 1418, 1437, 1482, 1491, 1527, 1761, 3056, 3072, 3122, 3128, 3168, 3197
Zero-point energy: 59.0 kcal/mol
Entropy at 298.15 K (vibrations below 60 cm^-1 counted as 60): 340.6 J/(mol K)
Rotational constants (GHz): 7.280, 1.864, 1.618

12
C/C(F)=C\CF
C 0.984 -0.291 -0.159
C 0.408 0.870 0.134
H 0.568 -2.033 -1.316
H 2.063 -0.315 -0.227
C 0.245 -1.556 -0.391
H -0.831 -1.408 -0.428
H -1.330 1.939 -0.446
F 0.507 -2.461 0.637
H -1.664 0.361 0.285
C -1.019 1.232 0.322
H -1.140 1.717 1.290
F 1.208 1.945 0.300

NN[C@@]12CCC[C@@H]1C[C@H](C(=O)O)CC2, C10H18N2O2

Harmonic vibrations (cm^-1): 28, 62, 83, 130, 155, 171, 199, 240, 266, 306, 330, 337, 371, 392, 456, 464, 523, 575, 599, 604, 659, 701, 718, 751, 778, 789, 841, 872, 904, 906, 926, 939, 942, 988, 995, 1018, 1038, 1062, 1082, 1111, 1129, 1143, 1158, 1168, 1178, 1203, 1237, 1243, 1249, 1276, 1285, 1299, 1305, 1313, 1326, 1327, 1346, 1357, 1374, 1380, 1382, 1396, 1430, 1479, 1485, 1490, 1495, 1509, 1511, 1524, 1681, 1813, 3014, 3030, 3037, 3040, 3045, 3051, 3058, 3060, 3070, 3088, 3091, 3096, 3104, 3123, 3451, 3513, 3570, 3770
Zero-point energy: 178.7 kcal/mol
Entropy at 298.15 K (vibrations below 60 cm^-1 counted as 60): 473.2 J/(mol K)
Rotational constants (GHz): 1.236, 0.449, 0.393

32
NN[C@@]12CCC[C@@H]1C[C@H](C(=O)O)CC2
H -2.140 -0.072 2.215
C 0.612 -1.196 -1.386
N -2.524 2.000 -0.300
C -0.343 1.011 0.329
H -1.032 2.908 0.601
C 0.340 1.269 -1.016
H -0.223 -1.183 -2.094
H 0.721 2.177 1.817
N -1.426 1.976 0.603
H -0.433 0.909 3.446
C 1.307 0.169 -1.441
H -1.202 -1.561 2.304
H 1.590 0.754 1.274
H 2.175 0.144 -0.779
C -1.177 -0.521 1.978
H -2.246 1.744 -1.243
C 0.104 -1.466 0.022
C 0.600 1.130 1.532
H -3.199 1.319 0.015
H 2.376 -2.938 -3.386
H 0.959 -1.495 0.701
H -1.814 -0.526 -0.117
O 2.169 -3.028 -1.132
H -0.420 1.362 -1.797
C 1.570 -2.263 -1.842
C -0.903 -0.411 0.476
H 0.861 2.230 -0.970
O 1.724 -2.254 -3.185
H -0.360 -2.452 0.075
H 0.699 -0.382 3.097
H 1.675 0.365 -2.449
C -0.041 0.281 2.650